Calculated reaction enthalpies from bond strengths (gas phase, 298.15 K, bond dissociation enthalpies in kJ/mol, ±2 kJ/mol):

CN(C)C1CCCSC1 + chlorine (ClCl) → hydrogen chloride (Cl) + CN(C)C1CCC(Cl)SC1
Broken: H-C in CN(C)C1CCCSC1 393, Cl-Cl in chlorine (ClCl) 242
Formed: H-Cl in hydrogen chloride (Cl) 431, C-Cl in CN(C)C1CCC(Cl)SC1 330
ΔH = 635 - 761 = -126 kJ/mol